Calculated bonds broken and formed (isolated molecules, 298.15 K, bond dissociation enthalpies in kJ/mol, from a machine-learned potential, ±2 kJ/mol)

CC(C)C1CCCC1C(C)C + N -> CC(C)N + CC(C)C1CCCC1: ΔH 34.0 kJ/mol
  broken: C-C in CC(C)C1CCCC1C(C)C 348.2, N-H in N 448.6
  formed: C-N in CC(C)N 359.6, C-H in CC(C)C1CCCC1 403.2